Calculated bond lengths and angles of CCc1cccc(NC)c1 (gas phase, atoms numbered as in the SMILES, hydrogens last):

bond: length (Å)
- C1-C2: 1.528
- C2-C3: 1.505
- C3:C4: 1.391
- C4:C5: 1.393
- C5:C6: 1.384
- C6:C7: 1.402
- C7-N8: 1.390
- N8-C9: 1.446
- C7:C10: 1.397
- C10:C3: 1.396

angle: value (degrees)
- C1-C2-C3: 111.7
- C2-C3-C4: 120.7
- C2-C3-C10: 119.8
- C4-C3-C10: 119.5
- C3-C4-C5: 119.8
- C4-C5-C6: 120.7
- C5-C6-C7: 120.3
- C6-C7-N8: 119.4
- C6-C7-C10: 118.7
- N8-C7-C10: 121.9
- C7-N8-C9: 119.8
- C7-C10-C3: 121.1